Calculated electron affinities of radicals (gas phase, 298.15 K, machine-learned potential, ±0.02 eV)

radical: anion; electron affinity (eV)
- NC(C(=O)[N]CBr)[N+](=O)[O-]: NC(C(=O)[N-]CBr)[N+](=O)[O-]; 4.069